Reaction enthalpies from bond strengths (calculated, gas phase, 298.15 K, bond dissociation enthalpies in kJ/mol, from a machine-learned potential, ±2 kJ/mol)

CN(CC(=O)O)C(=O)CC=O + Br -> O=C(O)CBr + CNC(=O)CC=O; broken C-N in CN(CC(=O)O)C(=O)CC=O 361.7, Br-H in Br 364.7; formed C-Br in O=C(O)CBr 259.6, N-H in CNC(=O)CC=O 459.3; ΔH 726.4 - 718.9 = 7.5 kJ/mol

COC(=O)CC=C=O + Br -> COC(=O)CBr + C=C=O; broken C-C in COC(=O)CC=C=O 365.4, Br-H in Br 364.7; formed C-Br in COC(=O)CBr 262.8, C-H in C=C=O 443.3; ΔH 730.1 - 706.1 = 24.0 kJ/mol